Bond lengths and angles, computed (isolated molecules, atoms numbered as in the SMILES, hydrogens last)

O=C[C@@H]1CCC[C@@H]1/C=N/[C@@H]1CCS[C@H]1CCBr

bond: length (Å)
- O1=C2: 1.209
- C2-C3: 1.511
- C3-C4: 1.540
- C4-C5: 1.543
- C5-C6: 1.532
- C6-C7: 1.537
- C7-C8: 1.498
- C8=N9: 1.268
- N9-C10: 1.448
- C10-C11: 1.522
- C11-C12: 1.524
- C12-S13: 1.829
- S13-C14: 1.827
- C14-C15: 1.517
- C15-C16: 1.514
- C16-Br17: 1.951
- C7-C3: 1.538
- C14-C10: 1.526

angle: value (degrees)
- O1-C2-C3: 122.6
- C2-C3-C4: 115.6
- C2-C3-C7: 113.2
- C4-C3-C7: 105.9
- C3-C4-C5: 105.9
- C4-C5-C6: 105.3
- C5-C6-C7: 103.4
- C6-C7-C8: 109.9
- C6-C7-C3: 102.2
- C8-C7-C3: 112.2
- C7-C8-N9: 121.5
- C8-N9-C10: 118.3
- N9-C10-C11: 111.9
- N9-C10-C14: 109.3

O=C[C@@H]1CCC[C@@H]1/C=N/[C@H]1CCS[C@@H]1CCBr

bond: length (Å)
- O1=C2: 1.208
- C2-C3: 1.511
- C3-C4: 1.540
- C4-C5: 1.544
- C5-C6: 1.533
- C6-C7: 1.537
- C7-C8: 1.497
- C8=N9: 1.267
- N9-C10: 1.451
- C10-C11: 1.525
- C11-C12: 1.522
- C12-S13: 1.823
- S13-C14: 1.829
- C14-C15: 1.524
- C15-C16: 1.512
- C16-Br17: 1.952
- C7-C3: 1.537
- C14-C10: 1.533

angle: value (degrees)
- O1-C2-C3: 123.2
- C2-C3-C4: 114.9
- C2-C3-C7: 114.0
- C4-C3-C7: 105.5
- C3-C4-C5: 106.0
- C4-C5-C6: 105.2
- C5-C6-C7: 103.4
- C6-C7-C8: 109.4
- C6-C7-C3: 102.0
- C8-C7-C3: 112.1
- C7-C8-N9: 121.5
- C8-N9-C10: 118.5
- N9-C10-C11: 108.8
- N9-C10-C14: 108.6

O=C[C@@H]1CCC[C@@H]2[C@@H]1c1c(Br)ncnc1CCC[C@@H]2F

bond: length (Å)
- O1=C2: 1.208
- C2-C3: 1.505
- C3-C4: 1.535
- C4-C5: 1.521
- C5-C6: 1.521
- C6-C7: 1.536
- C7-C8: 1.541
- C8-C9: 1.522
- C9:C10: 1.403
- C10-Br11: 1.905
- C10:N12: 1.318
- N12:C13: 1.331
- C13:N14: 1.324
- N14:C15: 1.342
- C15-C16: 1.499
- C16-C17: 1.540
- C17-C18: 1.525
- C18-C19: 1.514
- C19-F20: 1.403
- C8-C3: 1.545
- C15:C9: 1.411
- C19-C7: 1.526

angle: value (degrees)
- O1-C2-C3: 126.6
- C2-C3-C4: 107.6
- C2-C3-C8: 116.2
- C4-C3-C8: 111.7
- C3-C4-C5: 110.5
- C4-C5-C6: 110.1
- C5-C6-C7: 113.0
- C6-C7-C8: 109.1
- C6-C7-C19: 107.5
- C8-C7-C19: 114.8
- C7-C8-C9: 120.5
- C7-C8-C3: 112.0
- C9-C8-C3: 109.0
- C8-C9-C10: 119.1

O=C[C@@H]1CCC[C@@H]2[C@@H]1c1c(Br)ncnc1CCC[C@H]2F

bond: length (Å)
- O1=C2: 1.207
- C2-C3: 1.505
- C3-C4: 1.533
- C4-C5: 1.521
- C5-C6: 1.521
- C6-C7: 1.536
- C7-C8: 1.542
- C8-C9: 1.523
- C9:C10: 1.402
- C10-Br11: 1.908
- C10:N12: 1.318
- N12:C13: 1.331
- C13:N14: 1.324
- N14:C15: 1.342
- C15-C16: 1.498
- C16-C17: 1.539
- C17-C18: 1.524
- C18-C19: 1.513
- C19-F20: 1.403
- C8-C3: 1.546
- C15:C9: 1.411
- C19-C7: 1.527

angle: value (degrees)
- O1-C2-C3: 126.6
- C2-C3-C4: 108.1
- C2-C3-C8: 115.9
- C4-C3-C8: 111.9
- C3-C4-C5: 110.5
- C4-C5-C6: 110.3
- C5-C6-C7: 113.2
- C6-C7-C8: 108.7
- C6-C7-C19: 107.2
- C8-C7-C19: 113.7
- C7-C8-C9: 121.0
- C7-C8-C3: 111.7
- C9-C8-C3: 108.7
- C8-C9-C10: 119.1